Electron affinities of radicals (computed, gas phase, 298.15 K, ±2 kJ/mol):

radical: anion | electron affinity (kJ/mol)
CC(=O)Oc1cccc([N]CS)c1: CC(=O)Oc1cccc([N-]CS)c1 | 211
[CH2]C(=O)Oc1cccc(NCS)c1: [CH2-]C(=O)Oc1cccc(NCS)c1 | 217
CC(=O)Oc1cccc(NC[S])c1: CC(=O)Oc1cccc(NC[S-])c1 | 250